# Conformers (calculated, isolated molecules, atoms numbered as in the SMILES, hydrogens last, ±0.1 kcal/mol)

## CC(=O)Nc1cc(C(C)C)cc(C(C)C)c1

conformer  shape                                                                        ΔE (kcal/mol)
1          C1-C2-N4-C5 178°; C2-N4-C5-C6 -179°; C6-C7-C8-C9 118°; C11-C12-C13-C14 114°  0.00
2          C1-C2-N4-C5 176°; C2-N4-C5-C6 6°; C6-C7-C8-C9 -63°; C11-C12-C13-C14 120°     0.10
3          C1-C2-N4-C5 -178°; C2-N4-C5-C6 -2°; C6-C7-C8-C9 121°; C11-C12-C13-C14 -61°   0.25
4          C1-C2-N4-C5 -178°; C2-N4-C5-C6 -2°; C6-C7-C8-C9 120°; C11-C12-C13-C14 116°   0.40
5          C1-C2-N4-C5 -179°; C2-N4-C5-C6 -1°; C6-C7-C8-C9 150°; C11-C12-C13-C14 -62°   0.48

## CC(=O)Nc1cc([C@@H](N)C(=O)O)ccc1Cl

conformer  shape                                                                                                                         ΔE (kcal/mol)
1          C1-C2-N4-C5 177°; C2-N4-C5-C6 11°; C6-C7-C8-N9 -35°; C7-C8-N9-H23 -38°; C7-C8-C10-O11 -99°                                    0.00
2          C1-C2-N4-C5 -178°; C2-N4-C5-C6 -8°; C6-C7-C8-N9 87°; C7-C8-N9-H23 -85°; C7-C8-C10-O11 41°; hydrogen bond O12-H···N9 1.89 Å    0.19
3          C1-C2-N4-C5 -178°; C2-N4-C5-C6 -11°; C6-C7-C8-N9 142°; C7-C8-N9-H23 -37°; C7-C8-C10-O11 77°; hydrogen bond O12-H···N9 1.93 Å  0.33
4          C1-C2-N4-C5 179°; C2-N4-C5-C6 4°; C6-C7-C8-N9 -13°; C7-C8-N9-H23 65°; C7-C8-C10-O11 90°                                       0.90
5          C1-C2-N4-C5 -176°; C2-N4-C5-C6 -6°; C6-C7-C8-N9 133°; C7-C8-N9-H23 -179°; C7-C8-C10-O11 7°                                    1.60

## CC(=O)Nc1cc([C@@H](O)c2cnc[nH]2)ncn1

conformer  shape                                                                                                                        ΔE (kcal/mol)
1          C1-C2-N4-C5 178°; C2-N4-C5-C6 -4°; C6-C7-C8-O9 -171°; C7-C8-O9-H24 -14°; C7-C8-C10-C11 83°; hydrogen bond O9-H···N15 1.94 Å  0.00
2          C1-C2-N4-C5 -178°; C2-N4-C5-C6 2°; C6-C7-C8-O9 161°; C7-C8-O9-H24 22°; C7-C8-C10-C11 35°; hydrogen bond O9-H···N15 2.01 Å    0.04
3          C1-C2-N4-C5 -179°; C2-N4-C5-C6 1°; C6-C7-C8-O9 172°; C7-C8-O9-H24 5°; C7-C8-C10-C11 63°; hydrogen bond O9-H···N15 1.93 Å     0.31

## CC(=O)Nc1cc(C)c(Cl)c2cnoc12

conformer  shape                               ΔE (kcal/mol)
1          C1-C2-N4-C5 -179°; C2-N4-C5-C6 -1°  0.00
2          C1-C2-N4-C5 5°; C2-N4-C5-C6 122°    4.32
3          C1-C2-N4-C5 180°; C2-N4-C5-C6 123°  4.69
4          C1-C2-N4-C5 0°; C2-N4-C5-C6 0°      4.91

## CC(=O)Nc1cc(C)oc1F

conformer  shape                               ΔE (kcal/mol)
1          C1-C2-N4-C5 -178°; C2-N4-C5-C6 -1°  0.00
2          C1-C2-N4-C5 179°; C2-N4-C5-C6 120°  1.67
3          C1-C2-N4-C5 1°; C2-N4-C5-C6 -1°     3.56
4          C1-C2-N4-C5 0°; C2-N4-C5-C6 180°    5.05

## CC(=O)Nc1cc(/C=C/CO)cc2c(F)cccc12

conformer  shape                                                                                          ΔE (kcal/mol)
1          C1-C2-N4-C5 -178°; C2-N4-C5-C6 -14°; C6-C7-C8-C9 5°; C8-C9-C10-O11 120°; C9-C10-O11-H29 -54°   0.00
2          C1-C2-N4-C5 -179°; C2-N4-C5-C6 12°; C6-C7-C8-C9 -3°; C8-C9-C10-O11 -121°; C9-C10-O11-H29 55°   0.09
3          C1-C2-N4-C5 178°; C2-N4-C5-C6 4°; C6-C7-C8-C9 163°; C8-C9-C10-O11 121°; C9-C10-O11-H29 -55°    0.94
4          C1-C2-N4-C5 -177°; C2-N4-C5-C6 -14°; C6-C7-C8-C9 0°; C8-C9-C10-O11 124°; C9-C10-O11-H29 168°   1.28
5          C1-C2-N4-C5 -177°; C2-N4-C5-C6 -7°; C6-C7-C8-C9 -160°; C8-C9-C10-O11 1°; C9-C10-O11-H29 -178°  1.98